Computed electron affinities of radicals (gas phase, 298.15 K, machine-learned potential, ±2 kJ/mol):

{"radical": "[CH2]S(=O)(=O)C=CCOCC=C", "anion": "C=CCOCC=CS([CH2-])(=O)=O", "electron_affinity_kj_per_mol": 224}
{"radical": "C=CCOCC=C[S]", "anion": "C=CCOCC=C[S-]", "electron_affinity_kj_per_mol": 229}